One bond to hydrogen stretched or pressed, computed positions (nm) and forces (kJ/mol/nm, ±9). Atoms in the order of the SMILES, hydrogens last

molecule               bond    relaxed length (nm)  length (nm)  force on H, away from its neighbour (kJ/mol/nm)  energy above the relaxed shape (kJ/mol)
CC/C=C/CN[N+](=O)[O-]  C1–H11  0.1087               0.1001       3613                                             14.5

**CC/C=C/CN[N+](=O)[O-]**

atom  x (nm)   y (nm)   z (nm)   Fx (kJ/mol/nm)  Fy (kJ/mol/nm)  Fz (kJ/mol/nm)
C1    -0.0116  0.2816   0.0886   -1672           -2750           -1127
C2    0.0742   0.2057   -0.0122  -45             -77             -36
C3    0.0024   0.0870   -0.0683  43              -15             10
C4    0.0415   -0.0396  -0.0535  -13             15              -4
C5    -0.0348  -0.1560  -0.1090  8               16              1
N6    -0.0929  -0.2422  -0.0060  14              7               -8
N7    -0.0027  -0.3107  0.0736   -1              -20             -2
O8    0.1060   -0.3371  0.0255   -6              4               4
O9    -0.0429  -0.3430  0.1841   9               3               3
H10   -0.1052  0.3144   0.0433   -22             -59             -19
H11   0.0363   0.3626   0.1227   1741            2922            1220
H12   -0.0362  0.2181   0.1737   -35             -47             -36
H13   0.1671   0.1730   0.0345   2               -1              5
H14   0.1014   0.2729   -0.0939  5               9               -3
H15   -0.0888  0.1076   -0.1238  -11             1               -7
H16   0.1322   -0.0624  0.0015   0               -2              -4
H17   -0.1190  -0.1215  -0.1687  -3              -1              0
H18   0.0278   -0.2189  -0.1715  -2              -8              -1
H19   -0.1589  -0.1981  0.0565   -12             3               5